Torsional profiles, computed (gas phase, the rest relaxed at each angle, atoms numbered as in the SMILES, hydrogens last, ±0.1 kcal/mol)

**[SiH3]CCCl**

Si1-C2-C3-Cl4 angle (degrees)	energy (kcal/mol)
0	3.7
15	3.2
30	2.0
45	0.9
60	0.5
75	1.0
90	2.1
105	3.3
120	3.7
135	2.9
150	1.5
165	0.4
180	0.0
195	0.4
210	1.5
225	2.9
240	3.7
255	3.3
270	2.1
285	1.0
300	0.5
315	0.9
330	2.0
345	3.2

**Nc1ccc(C=C=O)cc1**

C4-C5-C6-C7 angle (degrees)	energy (kcal/mol)
0	0.0
15	0.1
30	0.4
45	1.0
60	1.6
75	2.2
90	2.4
105	2.2
120	1.6
135	1.0
150	0.4
165	0.1
180	0.0
195	0.1
210	0.4
225	1.0
240	1.6
255	2.2
270	2.4
285	2.2
300	1.6
315	1.0
330	0.4
345	0.1

**F[C@@H](Cl)c1ccc(C(F)(F)F)cc1**

C6-C7-C8-F9 angle (degrees)	energy (kcal/mol)
0	0.0
15	0.0
30	0.0
45	0.0
60	0.0
75	0.0
90	0.0
105	0.0
120	0.0
135	0.0
150	0.0
165	0.0
180	0.0
195	0.0
210	0.0
225	0.0
240	0.0
255	0.0
270	0.0
285	0.0
300	0.0
315	0.0
330	0.0
345	0.0